# Computed enthalpies of homolysis (gas phase, 298.15 K, some bonds left out, machine-learned potential, ±0.02 eV)

## N#CNNc1nnon1

{"bond": "C-N", "radicals_formed": "[C]#N + [NH]Nc1nnon1", "enthalpy_of_homolysis_ev": 3.883}
{"bond": "C-N", "radicals_formed": "N#CN[NH] + [c]1nnon1", "enthalpy_of_homolysis_ev": 4.064}
{"bond": "N-H", "radicals_formed": "N#C[N]Nc1nnon1 + [H]", "enthalpy_of_homolysis_ev": 3.465}
{"bond": "N-H", "radicals_formed": "N#CN[N]c1nnon1 + [H]", "enthalpy_of_homolysis_ev": 3.463}

## N#CNS(=O)(=O)C1CC1

{"bond": "C-N", "radicals_formed": "[C]#N + [NH]S(=O)(=O)C1CC1", "enthalpy_of_homolysis_ev": 4.787}
{"bond": "N-S", "radicals_formed": "N#C[NH] + O=[S](=O)C1CC1", "enthalpy_of_homolysis_ev": 2.667}
{"bond": "C-S", "radicals_formed": "N#CN[S](=O)=O + [CH]1CC1", "enthalpy_of_homolysis_ev": 3.819}
{"bond": "N-H", "radicals_formed": "N#C[N]S(=O)(=O)C1CC1 + [H]", "enthalpy_of_homolysis_ev": 4.184}
{"bond": "C-H", "radicals_formed": "N#CNS(=O)(=O)[C]1CC1 + [H]", "enthalpy_of_homolysis_ev": 4.752}
{"bond": "C-H", "radicals_formed": "N#CNS(=O)(=O)C1[CH]C1 + [H]", "enthalpy_of_homolysis_ev": 4.763}

## N#CNc1cc(OC(=O)c2ccccc2)ccc1B(O)O

{"bond": "C-N", "radicals_formed": "[C]#N + [NH]c1cc(OC(=O)c2ccccc2)ccc1B(O)O", "enthalpy_of_homolysis_ev": 4.592}
{"bond": "C-N", "radicals_formed": "N#C[NH] + O=C(Oc1c[c]c(B(O)O)cc1)c1ccccc1", "enthalpy_of_homolysis_ev": 4.215}
{"bond": "C-O", "radicals_formed": "N#CNc1c[c]ccc1B(O)O + [O]C(=O)c1ccccc1", "enthalpy_of_homolysis_ev": 4.362}
{"bond": "C-O", "radicals_formed": "N#CNc1cc([O])ccc1B(O)O + O=[C]c1ccccc1", "enthalpy_of_homolysis_ev": 3.396}
{"bond": "C-C", "radicals_formed": "N#CNc1cc(O[C]=O)ccc1B(O)O + [c]1ccccc1", "enthalpy_of_homolysis_ev": 4.712}
{"bond": "C-B", "radicals_formed": "N#CNc1[c]ccc(OC(=O)c2ccccc2)c1 + O[B]O", "enthalpy_of_homolysis_ev": 5.264}
{"bond": "B-O", "radicals_formed": "N#CNc1cc(OC(=O)c2ccccc2)ccc1[B]O + [OH]", "enthalpy_of_homolysis_ev": 6.360}
{"bond": "N-H", "radicals_formed": "N#C[N]c1cc(OC(=O)c2ccccc2)ccc1B(O)O + [H]", "enthalpy_of_homolysis_ev": 3.961}
{"bond": "C-H", "radicals_formed": "N#CNc1[c]c(OC(=O)c2ccccc2)ccc1B(O)O + [H]", "enthalpy_of_homolysis_ev": 5.066}
{"bond": "C-H", "radicals_formed": "N#CNc1cc(OC(=O)c2[c]cccc2)ccc1B(O)O + [H]", "enthalpy_of_homolysis_ev": 4.938}
{"bond": "C-H", "radicals_formed": "N#CNc1cc(OC(=O)c2c[c]ccc2)ccc1B(O)O + [H]", "enthalpy_of_homolysis_ev": 4.901}
{"bond": "C-H", "radicals_formed": "N#CNc1cc(OC(=O)c2cc[c]cc2)ccc1B(O)O + [H]", "enthalpy_of_homolysis_ev": 4.891}
{"bond": "C-H", "radicals_formed": "N#CNc1cc(OC(=O)c2ccccc2)[c]cc1B(O)O + [H]", "enthalpy_of_homolysis_ev": 4.955}
{"bond": "C-H", "radicals_formed": "N#CNc1cc(OC(=O)c2ccccc2)c[c]c1B(O)O + [H]", "enthalpy_of_homolysis_ev": 4.897}
{"bond": "O-H", "radicals_formed": "N#CNc1cc(OC(=O)c2ccccc2)ccc1B([O])O + [H]", "enthalpy_of_homolysis_ev": 4.967}